## Geometry, calculated (isolated molecules, Å, at the energy minimum)

33
C11H16N2O2S2
C -2.028 -1.854 -0.359
H 0.921 -0.502 -0.906
S -0.295 -1.390 1.697
C 0.033 -0.044 2.794
H -2.272 -0.354 1.164
C 2.344 3.203 1.578
C 1.680 2.280 -0.559
C 0.066 -0.043 -1.402
H -0.196 -2.781 -1.010
H 0.252 1.116 -3.281
N 2.777 1.981 1.465
S 1.482 3.810 0.219
C 2.407 1.451 0.253
C -1.474 -0.724 0.515
H -1.773 0.904 -0.815
C -1.061 -2.290 -1.456
N 1.216 2.146 -1.869
H -1.555 -3.021 -2.096
H 2.495 3.813 2.455
H -0.462 1.187 0.311
H -1.444 -0.651 -2.807
H -2.313 -2.696 0.271
C -0.919 0.428 -0.323
H 0.113 -1.430 -3.052
H 2.709 0.446 0.006
O -0.984 -2.405 2.441
H 0.657 -0.472 3.576
O 0.937 -1.719 1.032
H -0.902 0.317 3.215
H 0.583 0.738 2.278
H -2.943 -1.469 -0.819
C -0.591 -1.101 -2.285
C 0.539 1.125 -2.230

Structure: CS(=O)(=O)[C@@H]1CCC[C@@H](/C=N\c2cncs2)C1

33
C11H16N2O2S2
C 1.091 1.773 0.439
C 0.363 -3.595 4.731
C -0.513 0.939 -1.869
N 1.235 -2.655 4.952
C -0.350 0.023 -0.661
H 0.194 -4.423 5.401
H 1.569 1.264 -2.254
O 0.434 -0.870 -3.514
C 0.686 1.872 -2.042
H -1.955 -1.716 -2.377
H 1.233 2.365 1.345
H -2.978 -0.336 -2.910
H 0.062 3.347 -0.602
H 1.985 1.157 0.309
O -0.981 0.953 -4.435
C -0.122 0.848 0.600
C -2.135 -0.978 -3.151
H 1.792 3.317 -0.895
H -2.300 -1.468 -4.108
H 1.899 -0.909 3.942
H -1.432 1.529 -1.791
H 0.173 0.527 2.770
C 0.914 2.682 -0.771
H 0.501 -0.640 -0.823
S -0.691 0.013 -3.389
S -0.544 -3.443 3.276
H -1.225 -0.612 -0.522
H -0.996 1.490 0.774
N 0.037 -1.275 1.765
C 0.040 -0.001 1.819
H 0.524 2.525 -2.897
C 1.202 -1.732 3.939
C 0.289 -1.970 2.947

Structure: CS(=O)(=O)[C@@H]1CCC[C@H](/C=N/c2cncs2)C1

33
C11H16N2O2S2
N -0.286 2.985 -2.981
H -1.189 -2.695 0.071
C 2.746 1.214 1.912
H -2.453 -0.230 1.355
H -0.951 -0.691 3.271
C -0.602 -0.757 -0.657
H -2.517 -1.754 -0.595
S -1.550 1.278 -4.422
H 2.169 2.132 1.830
H 0.007 -2.351 -2.045
O 1.320 0.450 3.934
C 0.305 -0.151 1.606
N -0.219 -0.689 -3.139
C -0.469 0.680 -3.218
O 2.463 -1.285 2.569
S 1.749 -0.042 2.656
H 0.877 1.645 -1.817
C -1.165 2.884 -3.934
H -1.045 0.236 -0.768
H 3.580 1.357 2.595
H -0.097 0.866 1.568
H 1.373 0.033 -0.274
C -1.956 -1.202 1.419
C -0.246 -1.291 -2.012
H -1.646 3.731 -4.397
H 3.108 0.877 0.945
H 1.146 -1.617 0.290
C -0.706 -1.076 2.283
C -1.615 -1.688 0.015
H -0.246 -2.058 2.417
C 0.114 1.738 -2.573
C 0.662 -0.641 0.207
H -2.659 -1.888 1.891

Structure: CS(=O)(=O)[C@@H]1CCC[C@H](/C=N\c2cncs2)C1